# Calculated interaction energies (gas phase, molecules kept rigid in the shapes that they have in contact, zero with the same shapes far apart, ±0.4 kJ/mol)

## N#CCCCBr and hydrogen sulfide, S, N···S

{"distance_angstrom": 3.20, "energy_kj_per_mol": -9.4}
{"distance_angstrom": 3.40, "energy_kj_per_mol": -14.6}
{"distance_angstrom": 3.60, "energy_kj_per_mol": -15.8}
{"distance_angstrom": 3.80, "energy_kj_per_mol": -15.1}
{"distance_angstrom": 4.00, "energy_kj_per_mol": -13.5}
{"distance_angstrom": 4.30, "energy_kj_per_mol": -10.8}
{"distance_angstrom": 4.60, "energy_kj_per_mol": -8.4}
{"distance_angstrom": 5.10, "energy_kj_per_mol": -5.3}
{"distance_angstrom": 5.60, "energy_kj_per_mol": -3.4}
{"distance_angstrom": 6.60, "energy_kj_per_mol": -1.5}
{"distance_angstrom": 7.60, "energy_kj_per_mol": -0.7}
{"distance_angstrom": 9.60, "energy_kj_per_mol": -0.3}

## F[C@@H](Cl)Br and furan, c1ccoc1, Br···C

{"distance_angstrom": 3.58, "energy_kj_per_mol": -8.2}
{"distance_angstrom": 3.78, "energy_kj_per_mol": -15.7}
{"distance_angstrom": 3.98, "energy_kj_per_mol": -17.5}
{"distance_angstrom": 4.18, "energy_kj_per_mol": -16.5}
{"distance_angstrom": 4.38, "energy_kj_per_mol": -14.5}
{"distance_angstrom": 4.68, "energy_kj_per_mol": -11.3}
{"distance_angstrom": 4.98, "energy_kj_per_mol": -8.5}
{"distance_angstrom": 5.48, "energy_kj_per_mol": -5.2}
{"distance_angstrom": 5.98, "energy_kj_per_mol": -3.3}
{"distance_angstrom": 6.98, "energy_kj_per_mol": -1.4}
{"distance_angstrom": 7.98, "energy_kj_per_mol": -0.7}
{"distance_angstrom": 9.98, "energy_kj_per_mol": -0.2}

## C/C=C/Br and formamide, NC=O, C···N

{"distance_angstrom": 2.98, "energy_kj_per_mol": -12.4}
{"distance_angstrom": 3.18, "energy_kj_per_mol": -19.8}
{"distance_angstrom": 3.38, "energy_kj_per_mol": -21.5}
{"distance_angstrom": 3.58, "energy_kj_per_mol": -20.4}
{"distance_angstrom": 3.78, "energy_kj_per_mol": -18.2}
{"distance_angstrom": 4.08, "energy_kj_per_mol": -14.5}
{"distance_angstrom": 4.38, "energy_kj_per_mol": -11.2}
{"distance_angstrom": 4.88, "energy_kj_per_mol": -7.2}
{"distance_angstrom": 5.38, "energy_kj_per_mol": -4.7}
{"distance_angstrom": 6.38, "energy_kj_per_mol": -2.2}
{"distance_angstrom": 7.38, "energy_kj_per_mol": -1.2}
{"distance_angstrom": 9.38, "energy_kj_per_mol": -0.5}

## FCCOCBr and methylamine, CN, Br···N

{"distance_angstrom": 3.38, "energy_kj_per_mol": -11.7}
{"distance_angstrom": 3.58, "energy_kj_per_mol": -18.7}
{"distance_angstrom": 3.78, "energy_kj_per_mol": -20.4}
{"distance_angstrom": 3.98, "energy_kj_per_mol": -19.4}
{"distance_angstrom": 4.18, "energy_kj_per_mol": -17.2}
{"distance_angstrom": 4.48, "energy_kj_per_mol": -13.6}
{"distance_angstrom": 4.78, "energy_kj_per_mol": -10.4}
{"distance_angstrom": 5.28, "energy_kj_per_mol": -6.6}
{"distance_angstrom": 5.78, "energy_kj_per_mol": -4.2}
{"distance_angstrom": 6.78, "energy_kj_per_mol": -1.9}
{"distance_angstrom": 7.78, "energy_kj_per_mol": -1.0}
{"distance_angstrom": 9.78, "energy_kj_per_mol": -0.4}

## acetonitrile, CC#N and benzonitrile, N#Cc1ccccc1, C···N

{"distance_angstrom": 2.92, "energy_kj_per_mol": -13.8}
{"distance_angstrom": 3.12, "energy_kj_per_mol": -24.3}
{"distance_angstrom": 3.32, "energy_kj_per_mol": -26.7}
{"distance_angstrom": 3.52, "energy_kj_per_mol": -25.4}
{"distance_angstrom": 3.72, "energy_kj_per_mol": -22.7}
{"distance_angstrom": 4.02, "energy_kj_per_mol": -18.2}
{"distance_angstrom": 4.32, "energy_kj_per_mol": -14.3}
{"distance_angstrom": 4.82, "energy_kj_per_mol": -9.7}
{"distance_angstrom": 5.32, "energy_kj_per_mol": -6.8}
{"distance_angstrom": 6.32, "energy_kj_per_mol": -3.7}
{"distance_angstrom": 7.32, "energy_kj_per_mol": -2.2}
{"distance_angstrom": 9.32, "energy_kj_per_mol": -1.0}

## CO[C@@H](O)CCl and acetone, CC(C)=O, Cl···C

{"distance_angstrom": 3.01, "energy_kj_per_mol": -27.9}
{"distance_angstrom": 3.21, "energy_kj_per_mol": -40.1}
{"distance_angstrom": 3.41, "energy_kj_per_mol": -43.1}
{"distance_angstrom": 3.61, "energy_kj_per_mol": -41.2}
{"distance_angstrom": 3.81, "energy_kj_per_mol": -36.9}
{"distance_angstrom": 4.11, "energy_kj_per_mol": -29.2}
{"distance_angstrom": 4.41, "energy_kj_per_mol": -22.3}
{"distance_angstrom": 4.91, "energy_kj_per_mol": -13.8}
{"distance_angstrom": 5.41, "energy_kj_per_mol": -8.6}
{"distance_angstrom": 6.41, "energy_kj_per_mol": -3.7}
{"distance_angstrom": 7.41, "energy_kj_per_mol": -1.9}
{"distance_angstrom": 9.41, "energy_kj_per_mol": -0.7}